Proton affinities of O=C(O)CC1C=CCC=C1 (calculated, isolated molecules, 298.15 K, ±0.02 eV)

| ion formed | atom | proton affinity (eV) |
| --- | --- | --- |
| OC(=[OH+])CC1C=CCC=C1 | O | 8.813 |